## Calculated effects of one substituent (gas phase, 298.15 K, ±2 kJ/mol)

### Bond dissociation enthalpy

substituent: molecule, product, bond dissociation enthalpy (kJ/mol)
4-methoxyphenyl: COc1ccc(CCC(F)F)cc1, COc1ccc([CH]CC(F)F)cc1 + [H], 370
amino: NCCC(F)F, N[CH]CC(F)F + [H], 386
cyano: N#CCCC(F)F, N#C[CH]CC(F)F + [H], 392
carboxy: O=C(O)CCC(F)F, O=C(O)[CH]CC(F)F + [H], 398
dimethylphosphino: CP(C)CCC(F)F, CP(C)[CH]CC(F)F + [H], 399
acetoxy: CC(=O)OCCC(F)F, CC(=O)O[CH]CC(F)F + [H], 412
H: CCC(F)F, [CH2]CC(F)F + [H], 426

### Proton affinity

substituent: molecule, product, proton affinity (kJ/mol)
nitro: NC(NC(=O)c1ccccc1)[N+](=O)[O-], NC(NC(=[OH+])c1ccccc1)[N+](=O)[O-], 869
cyano: N#CC(N)NC(=O)c1ccccc1, N#CC(N)NC(=[OH+])c1ccccc1, 889
hydroxy: NC(O)NC(=O)c1ccccc1, NC(O)NC(=[OH+])c1ccccc1, 892
methylsulfonyl: CS(=O)(=O)C(N)NC(=O)c1ccccc1, CS(=O)(=O)C(N)NC(=[OH+])c1ccccc1, 910
acetyl: CC(=O)C(N)NC(=O)c1ccccc1, CC(=O)C(N)NC(=[OH+])c1ccccc1, 927
vinyl: C=CC(N)NC(=O)c1ccccc1, C=CC(N)NC(=[OH+])c1ccccc1, 944
methyl: CC(N)NC(=O)c1ccccc1, CC(N)NC(=[OH+])c1ccccc1, 946
cyclopropyl: NC(NC(=O)c1ccccc1)C1CC1, NC(NC(=[OH+])c1ccccc1)C1CC1, 956